# Calculated conformers (isolated molecules, atoms numbered as in the SMILES, hydrogens last, ±0.004 eV)

## CN([C@H]1CC[C@@H]1NC(=O)c1nnno1)[C@@H]1C[C@@H]2CCN[C@@H]21

conformer	shape	energy above the lowest (eV)
1	C1-N2-C3-C4 52°; C5-C6-N7-C8 -52°; C6-N7-C8-O9 10°; N7-C8-C10-N11 -177°; C1-N2-C15-C16 -63°; hydrogen bond N7-H···N20 2.16 Å	0.000
2	C1-N2-C3-C4 -60°; C5-C6-N7-C8 155°; C6-N7-C8-O9 -4°; N7-C8-C10-N11 -7°; C1-N2-C15-C16 173°	0.016
3	C1-N2-C3-C4 -22°; C5-C6-N7-C8 80°; C6-N7-C8-O9 -5°; N7-C8-C10-N11 178°; C1-N2-C15-C16 -64°; hydrogen bond N7-H···N20 2.13 Å	0.044
4	C1-N2-C3-C4 -19°; C5-C6-N7-C8 75°; C6-N7-C8-O9 -3°; N7-C8-C10-N11 -176°; C1-N2-C15-C16 -63°; hydrogen bond N7-H···N20 2.10 Å	0.045
5	C1-N2-C3-C4 178°; C5-C6-N7-C8 152°; C6-N7-C8-O9 -1°; N7-C8-C10-N11 -2°; C1-N2-C15-C16 -57°	0.070

## CN([C@H]1CC[C@H]2CCC[C@H]2CNC1)[C@H]1CCCC[C@@H]1P(C)C

conformer	shape	energy above the lowest (eV)
1	C1-N2-C3-C4 -43°; C1-N2-C14-C15 73°; C18-C19-P20-C21 -70°; N2 on C14 equatorial; P20 on C19 equatorial	0.000
2	C1-N2-C3-C4 88°; C1-N2-C14-C15 51°; C18-C19-P20-C21 157°; N2 on C14 axial; P20 on C19 axial	0.123
3	C1-N2-C3-C4 11°; C1-N2-C14-C15 -81°; C18-C19-P20-C21 -43°; N2 on C14 equatorial; P20 on C19 equatorial	0.126
4	C1-N2-C3-C4 -40°; C1-N2-C14-C15 82°; C18-C19-P20-C21 166°; N2 on C14 equatorial; P20 on C19 equatorial	0.167
5	C1-N2-C3-C4 -69°; C1-N2-C14-C15 71°; C18-C19-P20-C21 -101°; N2 on C14 axial; P20 on C19 axial	0.173

## CN([C@H]1CC[C@H]2CNCC[C@H]2C1)[C@@H]1CCCC[C@@H]2CCNC[C@@H]21

conformer	shape	energy above the lowest (eV)
1	C1-N2-C3-C4 -173°; C1-N2-C13-C14 76°	0.000
2	C1-N2-C3-C4 -61°; C1-N2-C13-C14 84°	0.016
3	C1-N2-C3-C4 -42°; C1-N2-C13-C14 -156°	0.048
4	C1-N2-C3-C4 69°; C1-N2-C13-C14 80°	0.051
5	C1-N2-C3-C4 65°; C1-N2-C13-C14 69°	0.063